Calculated positions (Å), relaxed molecules. Atoms in the order of the SMILES, hydrogens last

# C[S@](=O)CC(=N)C1CCC1

Bonds of each atom but hydrogen, with their lengths:
C1: S2 1.792, H11 1.088, H12 1.087, H13 1.089
S2: C1 1.792, O3 1.484, C4 1.825
O3: S2 1.484
C4: S2 1.825, C5 1.501, H14 1.090, H15 1.089
C5: C4 1.501, N6 1.278, C7 1.494
N6: C5 1.278, H16 1.021
C7: C5 1.494, C8 1.553, C10 1.541, H17 1.093
C8: C7 1.553, C9 1.544, H18 1.086, H19 1.092
C9: C8 1.544, C10 1.546, H20 1.087, H21 1.086
C10: C7 1.541, C9 1.546, H22 1.088, H23 1.092

C1: at (3.120, 1.249, 0.177)
S2: at (2.611, -0.350, 0.806)
O3: at (2.364, -1.217, -0.373)
C4: at (0.990, 0.157, 1.474)
C5: at (0.048, 0.669, 0.423)
N6: at (-0.051, 1.935, 0.280)
C7: at (-0.671, -0.371, -0.373)
C8: at (-1.627, -1.339, 0.375)
C9: at (-2.536, -1.301, -0.873)
C10: at (-1.848, 0.020, -1.287)
H11: at (4.083, 1.085, -0.301)
H12: at (2.387, 1.613, -0.538)
H13: at (3.221, 1.945, 1.008)
H14: at (0.607, -0.744, 1.953)
H15: at (1.190, 0.921, 2.224)
H16: at (-0.710, 2.147, -0.471)
H17: at (0.079, -0.953, -0.914)
H18: at (-1.227, -2.299, 0.689)
H19: at (-2.100, -0.842, 1.224)
H20: at (-2.286, -2.105, -1.561)
H21: at (-3.610, -1.282, -0.713)
H22: at (-1.642, 0.185, -2.342)
H23: at (-2.391, 0.879, -0.887)

# C=C(C)C(=O)CCC(=O)C(=C)C

Bonds of each atom but hydrogen, with their lengths:
C1: C2 1.337, H13 1.079, H14 1.082
C2: C1 1.337, C3 1.496, C4 1.492
C3: C2 1.496, H15 1.089, H16 1.089, H17 1.088
C4: C2 1.492, O5 1.216, C6 1.517
O5: C4 1.216
C6: C4 1.517, C7 1.515, H18 1.092, H19 1.089
C7: C6 1.515, C8 1.517, H20 1.088, H21 1.092
C8: C7 1.517, O9 1.216, C10 1.491
O9: C8 1.216
C10: C8 1.491, C11 1.337, C12 1.496
C11: C10 1.337, H22 1.081, H23 1.080
C12: C10 1.496, H24 1.087, H25 1.090, H26 1.089

C1: at (1.736, -3.019, -1.122)
C2: at (2.099, -1.903, -0.481)
C3: at (3.515, -1.426, -0.403)
C4: at (1.095, -1.058, 0.228)
O5: at (1.466, -0.088, 0.861)
C6: at (-0.374, -1.432, 0.176)
C7: at (-1.241, -0.331, 0.752)
C8: at (-1.233, 0.898, -0.137)
O9: at (-0.740, 0.856, -1.248)
C10: at (-1.861, 2.163, 0.342)
C11: at (-2.478, 2.224, 1.527)
C12: at (-1.766, 3.328, -0.592)
H13: at (0.709, -3.347, -1.168)
H14: at (2.472, -3.633, -1.624)
H15: at (3.603, -0.424, -0.821)
H16: at (3.839, -1.360, 0.635)
H17: at (4.177, -2.099, -0.943)
H18: at (-0.510, -2.356, 0.741)
H19: at (-0.655, -1.635, -0.856)
H20: at (-0.894, -0.054, 1.745)
H21: at (-2.274, -0.672, 0.850)
H22: at (-2.945, 3.140, 1.862)
H23: at (-2.534, 1.373, 2.190)
H24: at (-2.237, 4.206, -0.158)
H25: at (-2.244, 3.098, -1.544)
H26: at (-0.724, 3.553, -0.813)